Conformers, computed (isolated molecules, atoms numbered as in the SMILES, hydrogens last, ±0.4 kJ/mol)

**C/N=C(\CC(C)(C)C)C(C)C**

{"conformer": "1", "shape": "N2-C3-C4-C5 92°; C3-C4-C5-C6 177°; N2-C3-C9-C10 87°", "relative_energy_kj_per_mol": 0.00}
{"conformer": "2", "shape": "N2-C3-C4-C5 -83°; C3-C4-C5-C6 64°; N2-C3-C9-C10 -96°", "relative_energy_kj_per_mol": 17.77}
{"conformer": "3", "shape": "N2-C3-C4-C5 -92°; C3-C4-C5-C6 41°; N2-C3-C9-C10 -156°", "relative_energy_kj_per_mol": 18.04}

**C/N=C(\CC(C)(C)C)C(F)(F)F**

{"conformer": "1", "shape": "N2-C3-C4-C5 -93°; C3-C4-C5-C6 178°; N2-C3-C9-F10 -170°", "relative_energy_kj_per_mol": 0.00}
{"conformer": "2", "shape": "N2-C3-C4-C5 -87°; C3-C4-C5-C6 -180°; N2-C3-C9-F10 24°", "relative_energy_kj_per_mol": 2.06}